Computed reaction enthalpies from bond strengths (gas phase, 298.15 K, bond dissociation enthalpies in kcal/mol, from a machine-learned potential, ±0.6 kcal/mol):

COC(=O)C1CC(OC(C)=O)OC1=O + C -> COC(=O)C1CC(C)OC1=O + CC(=O)O
Broken: C-O in COC(=O)C1CC(OC(C)=O)OC1=O 91.7, C-H in C 104.7
Formed: C-C in COC(=O)C1CC(C)OC1=O 90.6, O-H in CC(=O)O 109.3
ΔH = 196.4 - 199.9 = -3.5 kcal/mol